Geometry (computed, gas phase, Å, at the energy minimum)

26
C12H10N4
H 3.04 -1.31 0.38
H -2.62 -1.79 -0.18
H -1.93 -0.19 1.47
C -1.66 -1.30 -0.29
C 0.04 -0.57 1.35
C 2.26 -0.89 1.00
C -0.63 0.29 -1.98
C -2.09 1.76 -3.18
C -1.76 -0.23 -1.35
H -0.43 0.57 3.14
C -0.80 1.30 -2.92
N -1.27 -0.79 1.01
H -2.25 2.55 -3.90
H 0.05 1.73 -3.43
C 3.93 -0.01 2.55
C 5.09 0.12 2.86
N 1.00 -1.08 0.58
H -3.90 -0.10 -1.23
N 1.60 0.34 2.92
H 0.35 -0.10 -1.75
C 2.57 -0.19 2.15
C -3.00 0.29 -1.70
C 0.36 0.15 2.52
H -0.92 -2.05 -0.57
N -3.18 1.27 -2.59
H 6.11 0.25 3.14
SMILES: C#Cc1cnc(NCc2cccnc2)cn1